Computed conformers (gas phase, atoms numbered as in the SMILES, hydrogens last, ±0.4 kJ/mol):

**O=C(CCl)N[C@@H]1C[C@@H](O)[C@@H](C(F)(F)F)N[C@H]1O**

| conformer | shape | relative energy (kJ/mol) |
| --- | --- | --- |
| 1 | O1-C2-C3-Cl4 179°; O1-C2-N5-C6 -5°; C2-N5-C6-C7 63°; C7-C8-O9-H25 -174°; C8-C10-C11-F12 69°; N5 on C6 equatorial; O9 on C8 axial; C11 on C10 equatorial; O17 on C16 equatorial | 0.0 |
| 2 | O1-C2-C3-Cl4 -177°; O1-C2-N5-C6 9°; C2-N5-C6-C7 -68°; C7-C8-O9-H25 -171°; C8-C10-C11-F12 -169°; N5 on C6 equatorial; O9 on C8 axial; C11 on C10 equatorial; O17 on C16 equatorial | 4.0 |
| 3 | O1-C2-C3-Cl4 -176°; O1-C2-N5-C6 9°; C2-N5-C6-C7 -71°; C7-C8-O9-H25 -53°; C8-C10-C11-F12 77°; N5 on C6 equatorial; O9 on C8 axial; C11 on C10 equatorial; O17 on C16 equatorial | 4.5 |
| 4 | O1-C2-C3-Cl4 178°; O1-C2-N5-C6 6°; C2-N5-C6-C7 -121°; C7-C8-O9-H25 -174°; C8-C10-C11-F12 -170°; N5 on C6 equatorial; O9 on C8 axial; C11 on C10 equatorial; O17 on C16 equatorial | 7.8 |
| 5 | O1-C2-C3-Cl4 177°; O1-C2-N5-C6 -4°; C2-N5-C6-C7 -155°; C7-C8-O9-H25 -74°; C8-C10-C11-F12 -42°; N5 on C6 equatorial; O9 on C8 axial; C11 on C10 equatorial; O17 on C16 equatorial; hydrogen bond O17-H···O1 1.90 Å | 8.2 |

**O=C(CCl)N[C@@H]1C[C@@H](O)[C@H](C(F)(F)F)N[C@@H]1O**

| conformer | shape | relative energy (kJ/mol) |
| --- | --- | --- |
| 1 | O1-C2-C3-Cl4 -180°; O1-C2-N5-C6 -2°; C2-N5-C6-C7 -158°; C7-C8-O9-H25 -178°; C8-C10-C11-F12 -176°; N5 on C6 axial; O9 on C8 equatorial; C11 on C10 equatorial; O17 on C16 equatorial; hydrogen bond O17-H···O1 1.89 Å | 0.0 |
| 2 | O1-C2-C3-Cl4 176°; O1-C2-N5-C6 -4°; C2-N5-C6-C7 -88°; C7-C8-O9-H25 -62°; C8-C10-C11-F12 -167°; N5 on C6 axial; O9 on C8 equatorial; C11 on C10 equatorial; O17 on C16 equatorial | 4.4 |
| 3 | O1-C2-C3-Cl4 174°; O1-C2-N5-C6 -8°; C2-N5-C6-C7 -155°; C7-C8-O9-H25 -180°; C8-C10-C11-F12 171°; N5 on C6 axial; O9 on C8 equatorial; C11 on C10 equatorial; O17 on C16 equatorial; hydrogen bond O17-H···O1 1.90 Å | 5.1 |
| 4 | O1-C2-C3-Cl4 -179°; O1-C2-N5-C6 7°; C2-N5-C6-C7 -42°; C7-C8-O9-H25 -60°; C8-C10-C11-F12 58°; N5 on C6 axial; O9 on C8 equatorial; C11 on C10 equatorial; O17 on C16 equatorial | 13.0 |
| 5 | O1-C2-C3-Cl4 -176°; O1-C2-N5-C6 9°; C2-N5-C6-C7 -66°; C7-C8-O9-H25 48°; C8-C10-C11-F12 61°; N5 on C6 axial; O9 on C8 equatorial; C11 on C10 equatorial; O17 on C16 equatorial | 17.2 |